# Deprotonation enthalpies (computed, isolated molecules, 298.15 K, machine-learned potential, ±0.6 kcal/mol)

## CN(C)c1cccc(C(=O)CC(F)(F)F)c1

ion formed	atom	deprotonation enthalpy (kcal/mol)
CN(C)c1cccc(C(=O)[CH-]C(F)(F)F)c1	C	346.5

## CN(C)c1cccc(C(=O)CC(N)=O)c1

ion formed	atom	deprotonation enthalpy (kcal/mol)
CN(C)c1cccc(C(=O)[CH-]C(N)=O)c1	C	338.6
CN(C)c1cccc(C(=O)CC([NH-])=O)c1	N	351.7